**Geometry (computed, gas phase, Å, at the energy minimum)**

30
C9H20S
C -0.15 2.82 -0.89
H -0.50 -2.85 2.63
C 0.87 3.95 -1.04
H -0.68 2.70 -1.84
S 1.30 -3.76 1.29
C 0.30 -3.56 -0.20
H -1.65 4.12 -0.03
C -0.01 -3.81 2.53
H 1.05 -0.97 0.53
H -1.05 0.37 0.28
C -1.17 3.17 0.19
H -0.93 0.23 -1.47
H 1.09 1.59 0.37
H -0.74 -4.58 2.29
C 0.57 1.50 -0.59
H 0.38 4.89 -1.29
H -1.16 -2.14 0.52
H 1.14 -1.13 -1.21
C 0.44 -1.02 -0.38
H -1.95 2.42 0.27
H 1.41 4.09 -0.10
C -0.34 0.28 -0.55
H -0.39 -4.40 -0.26
C -0.46 -2.24 -0.31
H 0.47 -4.06 3.48
H 1.34 1.34 -1.35
H -1.07 -2.29 -1.22
H 1.00 -3.66 -1.02
H -0.68 3.26 1.16
H 1.59 3.72 -1.82

Structure: CSCCCCCC(C)C

32
C11H18ClNSi
H 4.36 -2.47 1.10
Cl -2.11 2.99 -1.12
H 4.23 -1.61 2.51
C 2.96 -1.01 1.05
H 1.57 -0.36 -1.97
H -1.26 -0.73 1.84
C 0.31 1.80 -0.90
C -3.79 0.37 0.12
H 0.68 2.83 -0.82
H -1.86 -2.05 0.84
H 0.24 1.57 -1.96
H -1.05 2.08 0.76
H -2.26 0.20 -2.83
C -1.26 -1.14 0.83
H 2.67 0.21 2.80
Si -2.01 0.08 -0.37
H 1.20 1.82 1.68
H -0.24 -1.40 0.57
H -2.52 -1.44 -2.25
H -0.88 -0.82 -2.39
H 3.05 -1.98 -0.86
C 2.43 0.08 1.75
C 1.80 -0.23 -0.93
C -1.09 1.75 -0.28
H -4.33 -0.58 0.14
C 1.59 0.99 1.11
N 3.74 -1.96 1.70
C 1.26 0.85 -0.23
H -3.85 0.81 1.11
H -4.30 1.04 -0.58
C -1.91 -0.55 -2.13
C 2.64 -1.15 -0.30

Structure: C[Si](C)(C)[C@H](Cl)Cc1ccc(N)cc1

16
C6H9N
H 0.06 1.11 -1.97
C 0.56 1.19 2.93
H 1.28 -0.61 2.00
H 0.72 -1.31 -0.21
C 0.08 -0.47 -0.48
C -1.32 -1.00 -0.81
H -1.98 -0.17 -1.07
C 0.01 0.46 0.69
H 1.68 0.62 -1.48
H 0.72 -0.42 -2.55
C 0.68 0.25 -1.69
N 0.49 1.92 3.82
H -0.60 1.35 0.57
H -1.75 -1.52 0.04
H -1.28 -1.68 -1.65
C 0.65 0.26 1.84

Structure: CC(C)/C=C/C#N

22
C6H14BrP
H 2.34 2.84 0.34
C 1.54 2.96 1.07
P -1.45 -0.93 -0.93
H -1.01 -0.32 1.35
H -2.58 -2.50 0.54
Br 1.00 -1.70 1.02
C -0.37 -0.39 0.47
H 1.05 0.82 -0.59
H 0.52 -2.10 -1.81
C -0.22 -1.39 -2.20
H 1.96 3.44 1.95
H -0.74 -1.85 -3.03
C 0.91 1.61 1.41
H -1.12 -3.24 -0.15
H 0.14 1.75 2.17
C -1.97 -2.59 -0.36
H 0.80 3.64 0.64
H -0.47 1.61 -0.22
H 0.29 -0.50 -2.57
H 1.67 0.95 1.84
C 0.30 0.95 0.19
H -2.58 -3.05 -1.14

Structure: CCC[C@H](Br)P(C)C

29
C12H15NO
H 1.07 -2.13 -0.97
H -1.28 -1.52 -0.82
C 1.33 -1.59 -0.06
C 0.12 2.21 0.44
H -2.99 -0.64 3.01
H 2.22 0.32 0.44
H -0.74 -0.74 4.03
H 1.23 -1.22 2.62
C 0.11 -1.40 0.80
H 0.15 1.60 -3.73
O 1.48 2.53 0.16
C 1.03 0.57 -1.32
C -1.16 -1.35 0.24
C 0.70 1.96 -0.89
H 0.46 2.67 -1.68
H -0.03 1.37 1.11
H -1.18 1.25 -2.61
H -0.53 3.06 0.57
C -0.37 0.80 -3.20
N 0.55 0.03 -2.37
C 0.25 -1.18 2.17
H 2.07 -2.18 0.48
H 2.88 -0.42 -1.01
C -2.28 -1.08 1.03
C 1.96 -0.25 -0.45
C -2.13 -0.85 2.40
H -3.26 -1.05 0.58
C -0.86 -0.91 2.97
H -0.81 0.14 -3.94

Structure: C/N=C(/CCc1ccccc1)[C@H]1CO1